**Bonds broken and formed (computed, gas phase, 298.15 K, bond dissociation enthalpies in kcal/mol, ±0.5 kcal/mol)**

CCC=NCC#N + C -> CCC=NCC + C#N
Broken: C-C in CCC=NCC#N 106.4, C-H in C 104.7
Formed: C-C in CCC=NCC 79.0, C-H in C#N 126.3
ΔH = 211.1 - 205.3 = 5.8 kcal/mol